Calculated proton affinities of CC(=O)Oc1ccc(S(C)(=O)=O)[nH]1 (gas phase, 298.15 K, from a machine-learned potential, ±0.02 eV)

| ion formed | atom | proton affinity (eV) |
| --- | --- | --- |
| CC(=O)Oc1ccc(S(C)(=O)=[OH+])[nH]1 | O | 8.730 |
| CC(=[OH+])Oc1ccc(S(C)(=O)=O)[nH]1 | O | 8.246 |